## Calculated electron affinities of radicals (gas phase, 298.15 K, ±0.019 eV)

radical                anion                   electron affinity (eV)
O=C([CH]S)NCS          O=C([CH-]S)NCS          2.097
O=C(C[S])NCS           O=C(C[S-])NCS           2.785
O=C(CS)[N]CS           O=C(CS)[N-]CS           3.411
O=C(CS)NC[S]           O=C(CS)NC[S-]           2.754
COC(=O)[CH]C(C)(C)C#N  COC(=O)[CH-]C(C)(C)C#N  2.244